Conformers, calculated (isolated molecules, atoms numbered as in the SMILES, hydrogens last, from a machine-learned potential, ±0.4 kJ/mol)

CC(=O)N/C=C\[C@H]1C[C@H]1OC(C)=O

{"conformer": "1", "shape": "C1-C2-N4-C5 -168°; C2-N4-C5-C6 -177°; C5-C6-C7-C8 -161°; C8-C9-O10-C11 156°; C9-O10-C11-C12 -177°; hydrogen bond N4-H···O13 2.14 Å", "energy_above_the_lowest_kj_per_mol": 0.0}
{"conformer": "2", "shape": "C1-C2-N4-C5 5°; C2-N4-C5-C6 -167°; C5-C6-C7-C8 -168°; C8-C9-O10-C11 152°; C9-O10-C11-C12 -177°; hydrogen bond N4-H···O13 2.29 Å", "energy_above_the_lowest_kj_per_mol": 13.5}
{"conformer": "3", "shape": "C1-C2-N4-C5 -177°; C2-N4-C5-C6 180°; C5-C6-C7-C8 55°; C8-C9-O10-C11 154°; C9-O10-C11-C12 -179°", "energy_above_the_lowest_kj_per_mol": 13.9}
{"conformer": "4", "shape": "C1-C2-N4-C5 -179°; C2-N4-C5-C6 -180°; C5-C6-C7-C8 60°; C8-C9-O10-C11 -88°; C9-O10-C11-C12 179°", "energy_above_the_lowest_kj_per_mol": 16.6}
{"conformer": "5", "shape": "C1-C2-N4-C5 178°; C2-N4-C5-C6 179°; C5-C6-C7-C8 65°; C8-C9-O10-C11 -90°; C9-O10-C11-C12 -179°", "energy_above_the_lowest_kj_per_mol": 16.7}

CC(=O)N/C=C\[C@H]1C[C@@H]1OC(C)=O

{"conformer": "1", "shape": "C1-C2-N4-C5 177°; C2-N4-C5-C6 179°; C5-C6-C7-C8 -123°; C8-C9-O10-C11 -157°; C9-O10-C11-C12 -179°; hydrogen bond N4-H···O13 1.93 Å", "energy_above_the_lowest_kj_per_mol": 0.0}
{"conformer": "2", "shape": "C1-C2-N4-C5 0°; C2-N4-C5-C6 175°; C5-C6-C7-C8 -119°; C8-C9-O10-C11 -150°; C9-O10-C11-C12 180°; hydrogen bond N4-H···O13 1.93 Å", "energy_above_the_lowest_kj_per_mol": 18.2}
{"conformer": "3", "shape": "C1-C2-N4-C5 -177°; C2-N4-C5-C6 180°; C5-C6-C7-C8 56°; C8-C9-O10-C11 -156°; C9-O10-C11-C12 179°", "energy_above_the_lowest_kj_per_mol": 24.2}
{"conformer": "4", "shape": "C1-C2-N4-C5 178°; C2-N4-C5-C6 179°; C5-C6-C7-C8 -133°; C8-C9-O10-C11 90°; C9-O10-C11-C12 -178°", "energy_above_the_lowest_kj_per_mol": 24.7}
{"conformer": "5", "shape": "C1-C2-N4-C5 -178°; C2-N4-C5-C6 179°; C5-C6-C7-C8 -134°; C8-C9-O10-C11 89°; C9-O10-C11-C12 -179°", "energy_above_the_lowest_kj_per_mol": 24.7}

CN(C)[C@H]1C(Cl)(Cl)CC[C@]1(S)NN

{"conformer": "1", "shape": "C1-N2-C4-C5 44°; C9-C10-S11-H25 116°; C9-C10-N12-N13 69°; C10-N12-N13-H27 -158°", "energy_above_the_lowest_kj_per_mol": 0.0}
{"conformer": "2", "shape": "C1-N2-C4-C5 66°; C9-C10-S11-H25 129°; C9-C10-N12-N13 67°; C10-N12-N13-H27 40°", "energy_above_the_lowest_kj_per_mol": 1.7}
{"conformer": "3", "shape": "C1-N2-C4-C5 95°; C9-C10-S11-H25 161°; C9-C10-N12-N13 177°; C10-N12-N13-H27 -38°", "energy_above_the_lowest_kj_per_mol": 4.1}
{"conformer": "4", "shape": "C1-N2-C4-C5 75°; C9-C10-S11-H25 -57°; C9-C10-N12-N13 71°; C10-N12-N13-H27 91°", "energy_above_the_lowest_kj_per_mol": 7.9}
{"conformer": "5", "shape": "C1-N2-C4-C5 -172°; C9-C10-S11-H25 118°; C9-C10-N12-N13 -65°; C10-N12-N13-H27 85°", "energy_above_the_lowest_kj_per_mol": 12.5}

CN(C)[C@H]1C(Cl)(Cl)CC[C@@]1(S)NN

{"conformer": "1", "shape": "C1-N2-C4-C5 -39°; C9-C10-S11-H25 -169°; C9-C10-N12-N13 -66°; C10-N12-N13-H27 84°", "energy_above_the_lowest_kj_per_mol": 0.0}
{"conformer": "2", "shape": "C1-N2-C4-C5 -39°; C9-C10-S11-H25 57°; C9-C10-N12-N13 -65°; C10-N12-N13-H27 -89°", "energy_above_the_lowest_kj_per_mol": 6.0}
{"conformer": "3", "shape": "C1-N2-C4-C5 42°; C9-C10-S11-H25 54°; C9-C10-N12-N13 -70°; C10-N12-N13-H27 -89°", "energy_above_the_lowest_kj_per_mol": 7.2}
{"conformer": "4", "shape": "C1-N2-C4-C5 -37°; C9-C10-S11-H25 -29°; C9-C10-N12-N13 -64°; C10-N12-N13-H27 85°", "energy_above_the_lowest_kj_per_mol": 11.6}
{"conformer": "5", "shape": "C1-N2-C4-C5 -41°; C9-C10-S11-H25 -160°; C9-C10-N12-N13 -175°; C10-N12-N13-H27 89°; hydrogen bond N13-H···N2 2.26 Å", "energy_above_the_lowest_kj_per_mol": 12.0}